Calculated isomers (isolated molecules, 298.15 K):

C11H11BrO (±1 kJ/mol)

isomer,enthalpy above the lowest of these (kJ/mol)
C=C(CO/C=C\Br)c1ccccc1,0
C=C(CO/C=C/Br)c1ccccc1,2

C5H9NO2S (±0.8 kJ/mol)

isomer,enthalpy above the lowest of these (kJ/mol)
O=C(CS)/N=C/CCO,0
O=C(CS)/N=C\CCO,3

C8H13NO3 (±2 kJ/mol)

isomer,enthalpy above the lowest of these (kJ/mol)
NC(=O)[C@H]1CC[C@H](C(=O)O)CC1,0
NC(=O)[C@@H]1CC[C@H](CC(=O)O)C1,13
CC(=O)O[C@@H]1CC[C@H](C(N)=O)C1,42
COC(=O)[C@@H]1CC[C@H](C(N)=O)C1,55
CC(=O)[C@@H]1CCC[C@@H]([N+](=O)[O-])C1,360
CC(=O)[C@H]1CC[C@H]([N+](=O)[O-])CC1,361
CC(=O)C[C@@H]1CC[C@H]([N+](=O)[O-])C1,377
O=[N+]([O-])[C@H]1CC[C@H]([C@@H]2CO2)CC1,479

C9H9NO2 (±0.9 kJ/mol)

isomer,enthalpy above the lowest of these (kJ/mol)
CC(=O)O/C=C/C=C/C=C\C#N,0
CC(=O)O/C=C/C=C/C=C/C#N,2
CC(=O)O/C=C/C=C\C=C/C#N,7
CC(=O)O/C=C/C=C\C=C\C#N,8